Effects of one substituent (computed, gas phase, 298.15 K, machine-learned potential, ±2 kJ/mol)

Bond dissociation enthalpy:

substituent    molecule               product                        bond dissociation enthalpy (kJ/mol)
methyl         CCNC(=O)NC             CC[N]C(=O)NC + [H]             422.9
ethyl          CCNC(=O)NCC            CC[N]C(=O)NCC + [H]            423.4
H              CCNC(N)=O              CC[N]C(N)=O + [H]              430.6
cyanomethyl    CCNC(=O)NCC#N          CC[N]C(=O)NCC#N + [H]          431.3
chloromethyl   CCNC(=O)NCCl           CC[N]C(=O)NCCl + [H]           431.8
methoxymethyl  CCNC(=O)NCOC           CC[N]C(=O)NCOC + [H]           433.0
hydroxymethyl  CCNC(=O)NCO            CC[N]C(=O)NCO + [H]            434.1
formyl         CCNC(=O)NC=O           CC[N]C(=O)NC=O + [H]           454.2
nitro          CCNC(=O)N[N+](=O)[O-]  CC[N]C(=O)N[N+](=O)[O-] + [H]  468.4

Hydrolysis of the C(=O)-N bond with O:

substituent    molecule               product                    reaction enthalpy (kJ/mol)
fluoro         CN(C)CC(=O)NCF         CN(C)CC(=O)O + NCF         16.2
bromo          CN(C)CC(=O)NCBr        CN(C)CC(=O)O + NCBr        21.1
methoxy        COCNC(=O)CN(C)C        CN(C)CC(=O)O + COCN        28.7
formyl         CN(C)CC(=O)NCC=O       CN(C)CC(=O)O + NCC=O       34.4
hydroxy        CN(C)CC(=O)NCO         CN(C)CC(=O)O + NCO         34.9
methylthio     CSCNC(=O)CN(C)C        CN(C)CC(=O)O + CSCN        35.3
H              CNC(=O)CN(C)C          CN + CN(C)CC(=O)O          36.3
dimethylamino  CN(C)CNC(=O)CN(C)C     CN(C)CC(=O)O + CN(C)CN     36.5
amino          CN(C)CC(=O)NCN         CN(C)CC(=O)O + NCN         36.8
methyl         CCNC(=O)CN(C)C         CCN + CN(C)CC(=O)O         37.2
cyclopropyl    CN(C)CC(=O)NCC1CC1     CN(C)CC(=O)O + NCC1CC1     38.1
phenyl         CN(C)CC(=O)NCc1ccccc1  CN(C)CC(=O)O + NCc1ccccc1  39.9

Loss of hydrogen from the alcohol:

substituent      molecule             product                        reaction enthalpy (kJ/mol)
tert-butyl       CC(C)(C)CC(O)CON=O   CC(C)(C)CC(=O)CON=O + [H][H]   67.1
H                CC(O)CON=O           CC(=O)CON=O + [H][H]           71.6
benzyl           O=NOCC(O)CCc1ccccc1  O=NOCC(=O)CCc1ccccc1 + [H][H]  72.2
mercapto         O=NOCC(O)CS          O=NOCC(=O)CS + [H][H]          77.4
ethynyl          C#CCC(O)CON=O        C#CCC(=O)CON=O + [H][H]        81.1
fluoro           O=NOCC(O)CF          O=NOCC(=O)CF + [H][H]          82.7
methoxycarbonyl  COC(=O)CC(O)CON=O    COC(=O)CC(=O)CON=O + [H][H]    85.0